Relaxed molecules: calculated positions (Å); atoms in no particular order

{"atoms": ["O", "O", "C", "S", "H", "C", "H", "C", "H", "O", "O", "H", "H", "C", "H", "S", "H", "C", "H", "H", "C", "H"],
 "positions": [[0.015, 1.338, -0.466], [0.365, -0.711, 3.247], [0.236, 0.039, -3.138], [-1.052, -0.593, -2.046], [-0.285, 0.465, -3.991], [0.731, -0.815, 0.154], [0.811, 0.798, -2.619], [0.066, -1.421, -0.852], [-1.614, 0.458, 1.682], [-1.58, -1.814, -2.745], [0.066, -2.713, -1.089], [1.284, -1.41, 0.866], [-0.581, -2.834, -1.841], [-1.364, 1.137, 2.495], [-2.037, 0.982, 3.334], [0.284, 0.759, 3.099], [-1.402, 2.172, 2.161], [0.61, 0.615, 0.333], [1.194, 2.298, 1.514], [0.845, -0.806, -3.449], [1.199, 1.212, 1.582], [2.208, 0.846, 1.773]]}

Bonds of each atom but hydrogen, with their lengths:
O1: C18 1.231
O2: S16 1.480
C3: S4 1.803, H5 1.087, H7 1.084, H20 1.087
S4: C3 1.803, C8 1.833, O10 1.503
C6: C8 1.350, H12 1.080, C18 1.446
C8: S4 1.833, C6 1.350, O11 1.314
O10: S4 1.503
O11: C8 1.314, H13 0.999
C14: H9 1.088, H15 1.087, S16 1.795, H17 1.088
S16: O2 1.480, C14 1.795, C21 1.829
C18: O1 1.231, C6 1.446, C21 1.504
C21: S16 1.829, C18 1.504, H19 1.088, H22 1.090

Double bonds: O1=C18, O2=S16, S4=O10, C6=C8

SMILES: C[S@@](=O)CC(=O)/C=C(/O)[S@@](C)=O

Atoms in the order of the SMILES: C14, S16, O2, C21, C18, O1, C6, C8, O11, S4, C3, O10


{"atoms": ["O", "H", "H", "H", "H", "C", "O", "H", "H", "N", "C", "O", "O", "H", "C", "N", "H", "H", "C", "H", "C", "O"],
 "positions": [[0.46, -2.055, 0.893], [-1.612, -3.084, -1.406], [-1.059, 1.188, -0.616], [2.222, 2.403, 0.393], [0.541, 2.809, 0.882], [1.166, 2.239, 0.203], [-0.063, 3.484, -1.333], [1.213, -0.613, 1.557], [-0.318, -4.002, -0.6], [-0.943, -0.829, -0.41], [-1.088, -3.247, -0.468], [1.626, 2.333, -2.064], [1.305, 0.359, 1.555], [-1.797, -3.613, 0.273], [-0.448, -1.996, 0.07], [0.892, 2.737, -1.174], [-1.756, -0.896, -0.995], [-0.658, 0.556, 2.024], [0.863, 0.75, 0.279], [1.406, 0.233, -0.514], [-0.65, 0.496, 0.12], [-1.302, 0.75, 1.328]]}

Bonds of each atom but hydrogen, with their lengths:
O1: C15 1.227
C6: H4 1.085, H5 1.085, N16 1.490, C19 1.521
O7: N16 1.223
N10: C15 1.355, H17 1.004, C21 1.457
C11: H2 1.087, H9 1.086, H14 1.089, C15 1.505
O12: N16 1.222
O13: H8 0.976, C19 1.406
C15: O1 1.227, N10 1.355, C11 1.505
N16: C6 1.490, O7 1.223, O12 1.222
C19: C6 1.521, O13 1.406, H20 1.091, C21 1.542
C21: H3 1.090, N10 1.457, C19 1.542, O22 1.396
O22: H18 0.968, C21 1.396

Double bonds: O1=C15, O7=N16

SMILES: CC(=O)N[C@@H](O)[C@H](O)C[N+](=O)[O-]

Atoms in the order of the SMILES: C11, C15, O1, N10, C21, O22, C19, O13, C6, N16, O7, O12


{"atoms": ["C", "C", "C", "H", "H", "C", "H", "C", "O", "H", "C", "C", "H", "H", "H", "C", "C", "C", "C", "H", "H", "H", "C", "C", "H", "H", "C"],
 "positions": [[0.166, 0.415, 0.156], [1.017, -0.106, 1.134], [-2.159, 0.163, -0.738], [-0.265, 2.153, -1.03], [-3.778, -2.561, -1.944], [-2.987, -1.954, -1.521], [3.49, 2.604, 2.897], [-3.183, -0.599, -1.283], [-0.527, -4.571, -1.247], [-2.432, -4.501, -1.891], [0.366, 1.733, -0.258], [2.03, 0.669, 1.679], [2.668, 0.248, 2.446], [3.155, 3.874, 1.718], [-2.326, 1.212, -0.53], [-1.761, -2.534, -1.211], [-0.918, -0.407, -0.423], [2.233, 1.986, 1.265], [-1.556, -3.976, -1.469], [4.293, 2.588, 1.333], [0.215, -2.245, -0.461], [-4.134, -0.138, -1.511], [1.384, 2.503, 0.289], [3.351, 2.81, 1.836], [0.868, -1.118, 1.486], [1.524, 3.521, -0.053], [-0.732, -1.765, -0.668]]}

Bonds of each atom but hydrogen, with their lengths:
C1: C2 1.397, C11 1.396, C17 1.479
C2: C1 1.397, C12 1.387, H25 1.082
C3: C8 1.388, H15 1.082, C17 1.402
C6: H5 1.083, C8 1.390, C16 1.391
C8: C3 1.388, C6 1.390, H22 1.081
O9: C19 1.209
C11: C1 1.396, H4 1.082, C23 1.389
C12: C2 1.387, H13 1.083, C18 1.395
C16: C6 1.391, C19 1.479, C27 1.395
C17: C1 1.479, C3 1.402, C27 1.392
C18: C12 1.395, C23 1.393, C24 1.502
C19: O9 1.209, H10 1.105, C16 1.479
C23: C11 1.389, C18 1.393, H26 1.083
C24: H7 1.090, H14 1.088, C18 1.502, H20 1.091
C27: C16 1.395, C17 1.392, H21 1.082

Double bond: O9=C19
Aromatic bonds: C1:C2, C1:C11, C2:C12, C3:C8, C3:C17, C6:C8, C6:C16, C11:C23, C12:C18, C16:C27, C17:C27, C18:C23

SMILES: Cc1ccc(-c2cccc(C=O)c2)cc1

Atoms in the order of the SMILES: C24, C18, C12, C2, C1, C17, C3, C8, C6, C16, C19, O9, C27, C11, C23


{"atoms": ["C", "O", "H", "H", "C", "O", "C", "O", "H", "H", "H", "H", "H", "C", "H", "H", "H", "C", "O", "O", "H", "H", "C", "C", "C"],
 "positions": [[-0.689, 1.55, 0.471], [-1.836, 1.428, 0.823], [-1.74, -0.57, -0.626], [-1.087, -1.571, -2.712], [-0.332, -0.975, -2.207], [-0.04, 2.448, -2.245], [-0.453, 3.423, 1.832], [-0.293, 0.309, -2.853], [-0.821, 2.913, 2.718], [-0.494, -1.499, 1.235], [0.335, 4.12, 2.086], [-1.278, 3.933, 1.342], [0.643, -1.447, -2.309], [-0.662, -0.688, -0.745], [2.8, -2.839, 0.911], [1.044, 0.579, -0.315], [1.323, -3.819, 0.78], [-0.188, -1.755, 0.213], [1.215, -1.853, 0.134], [0.144, 2.481, 0.931], [-0.649, -2.719, -0.037], [1.462, -2.589, 2.056], [-0.109, 1.294, -1.946], [1.72, -2.828, 1.019], [-0.016, 0.674, -0.553]]}

Bonds of each atom but hydrogen, with their lengths:
C1: O2 1.206, O20 1.331, C25 1.506
O2: C1 1.206
C5: H4 1.086, O8 1.438, H13 1.088, C14 1.526
O6: C23 1.194
C7: H9 1.087, H11 1.082, H12 1.087, O20 1.434
O8: C5 1.438, C23 1.352
C14: H3 1.091, C5 1.526, C18 1.510, C25 1.520
C18: H10 1.097, C14 1.510, O19 1.409, H21 1.097
O19: C18 1.409, C24 1.410
O20: C1 1.331, C7 1.434
C23: O6 1.194, O8 1.352, C25 1.528
C24: H15 1.085, H17 1.094, O19 1.410, H22 1.095
C25: C1 1.506, C14 1.520, H16 1.091, C23 1.528

Double bonds: C1=O2, O6=C23

SMILES: COC[C@@H]1COC(=O)[C@H]1C(=O)OC

Atoms in the order of the SMILES: C24, O19, C18, C14, C5, O8, C23, O6, C25, C1, O2, O20, C7


{"atoms": ["H", "C", "H", "S", "H", "O", "H", "H", "C", "C", "O", "H", "H", "O", "C", "C", "C", "C", "H", "C", "H", "C", "H", "H", "C", "H", "C", "H", "H", "C", "C", "H", "C", "H"],
 "positions": [[-1.278, -4.164, 2.555], [-0.127, -1.995, -0.415], [-0.492, 3.476, 2.486], [-0.05, 1.065, -1.264], [0.196, -1.432, -1.279], [0.548, 3.566, 0.694], [2.319, -6.336, 1.213], [1.204, 4.035, 2.539], [0.266, 4.083, 1.999], [1.226, 3.897, -3.237], [0.805, -5.04, 1.436], [-2.549, -2.135, 1.932], [1.453, -3.415, -0.657], [-1.617, 3.871, 0.182], [-1.256, -1.597, 0.302], [1.958, -5.439, 0.721], [-0.964, -3.545, 1.726], [-2.032, -0.396, 0.003], [-3.056, -0.404, 0.356], [-1.641, 0.731, -0.616], [0.36, 4.017, -3.874], [-0.511, 3.5, -0.117], [2.729, -4.669, 0.757], [1.718, -5.664, -0.32], [0.176, -3.913, 1.009], [2.179, 4.228, -3.62], [-1.666, -2.412, 1.37], [-0.997, 3.1, -2.13], [1.998, 3.241, -1.394], [0.589, -3.141, -0.071], [-0.172, 2.878, -1.455], [-2.353, 1.539, -0.736], [1.126, 3.359, -2.023], [-0.087, 5.108, 1.928]]}

Bonds of each atom but hydrogen, with their lengths:
C2: H5 1.081, C15 1.395, C30 1.394
S4: C20 1.750, C31 1.827
O6: C9 1.432, C22 1.335
C9: H3 1.086, O6 1.432, H8 1.083, H34 1.086
C10: H21 1.082, H26 1.079, C33 1.332
O11: C16 1.414, C25 1.359
O14: C22 1.204
C15: C2 1.395, C18 1.461, C27 1.405
C16: H7 1.085, O11 1.414, H23 1.090, H24 1.092
C17: H1 1.081, C25 1.396, C27 1.380
C18: C15 1.461, H19 1.083, C20 1.344
C20: S4 1.750, C18 1.344, H32 1.084
C22: O6 1.335, O14 1.204, C31 1.514
C25: O11 1.359, C17 1.396, C30 1.390
C27: H12 1.083, C15 1.405, C17 1.380
C30: C2 1.394, H13 1.079, C25 1.390
C31: S4 1.827, C22 1.514, H28 1.089, C33 1.496
C33: C10 1.332, H29 1.082, C31 1.496

Double bonds: C10=C33, O14=C22, C18=C20
Aromatic bonds: C2:C15, C2:C30, C15:C27, C17:C25, C17:C27, C25:C30

SMILES: C=C[C@@H](S/C=C\c1ccc(OC)cc1)C(=O)OC

Atoms in the order of the SMILES: C10, C33, C31, S4, C20, C18, C15, C27, C17, C25, O11, C16, C30, C2, C22, O14, O6, C9


{"atoms": ["H", "H", "C", "S", "C", "H", "C", "C", "O", "C", "H", "H", "C", "O", "H", "H", "H"],
 "positions": [[0.067, -2.215, 1.166], [-1.354, -1.819, -0.86], [-0.147, -0.255, 1.79], [0.61, -0.634, -1.553], [0.05, 0.758, 2.599], [-0.973, -1.058, -3.294], [-0.813, -0.964, -0.455], [-0.38, -0.199, -2.986], [1.226, 0.62, -1.06], [1.293, 1.552, 2.482], [0.312, 0.08, -3.776], [-0.668, 1.049, 3.354], [-0.287, -1.222, 0.921], [1.548, 2.476, 3.221], [-1.013, 0.648, -2.727], [1.963, 1.253, 1.663], [-1.434, -0.07, -0.484]]}

Bonds of each atom but hydrogen, with their lengths:
C3: C5 1.311, C13 1.308
S4: C7 1.827, C8 1.795, O9 1.482
C5: C3 1.311, C10 1.480, H12 1.082
C7: H2 1.090, S4 1.827, C13 1.496, H17 1.089
C8: S4 1.795, H6 1.088, H11 1.087, H15 1.089
O9: S4 1.482
C10: C5 1.480, O14 1.210, H16 1.100
C13: H1 1.082, C3 1.308, C7 1.496
O14: C10 1.210

Double bonds: C3=C5, C3=C13, S4=O9, C10=O14

SMILES: C[S@@](=O)CC=C=CC=O

Atoms in the order of the SMILES: C8, S4, O9, C7, C13, C3, C5, C10, O14


{"atoms": ["C", "C", "H", "C", "N", "C", "C", "H", "H", "C", "O", "C", "H", "C", "O", "C", "C", "H", "Cl", "C", "H", "H", "H"],
 "positions": [[0.611, -0.62, -1.951], [-2.266, 1.859, 0.079], [1.316, -1.004, -2.679], [-1.676, 0.386, -1.636], [-2.792, 0.2, 2.044], [2.406, -0.388, -0.269], [0.203, -0.964, 0.498], [-0.81, -0.337, -3.469], [-3.171, 2.056, -0.491], [1.064, -0.65, -0.555], [-2.839, 0.112, -1.779], [0.653, -0.974, 1.81], [3.905, -0.171, 1.262], [1.985, -0.677, 2.069], [-1.245, 1.325, -0.755], [-2.578, 0.932, 1.176], [2.871, -0.389, 1.039], [3.092, -0.164, -1.076], [2.556, -0.68, 3.701], [-0.573, -0.204, -2.422], [-0.827, -1.224, 0.299], [-1.866, 2.78, 0.49], [-0.022, -1.207, 2.621]]}

Bonds of each atom but hydrogen, with their lengths:
C1: H3 1.084, C10 1.468, C20 1.340
C2: H9 1.088, O15 1.422, C16 1.470, H22 1.085
C4: O11 1.203, O15 1.358, C20 1.477
N5: C16 1.155
C6: C10 1.397, C17 1.388, H18 1.083
C7: C10 1.396, C12 1.387, H21 1.081
C10: C1 1.468, C6 1.397, C7 1.396
O11: C4 1.203
C12: C7 1.387, C14 1.389, H23 1.081
C14: C12 1.389, C17 1.389, Cl19 1.729
O15: C2 1.422, C4 1.358
C16: C2 1.470, N5 1.155
C17: C6 1.388, H13 1.080, C14 1.389
Cl19: C14 1.729
C20: C1 1.340, C4 1.477, H8 1.082

Double bonds: C1=C20, C4=O11
Triple bond: N5#C16
Aromatic bonds: C6:C10, C6:C17, C7:C10, C7:C12, C12:C14, C14:C17

SMILES: N#CCOC(=O)/C=C\c1ccc(Cl)cc1

Atoms in the order of the SMILES: N5, C16, C2, O15, C4, O11, C20, C1, C10, C7, C12, C14, Cl19, C17, C6


{"atoms": ["H", "F", "H", "H", "C", "O", "C", "H", "C", "O", "F", "F", "N"],
 "positions": [[-3.198, -0.793, -0.333], [2.233, 1.384, 1.005], [-1.211, -0.396, -1.602], [-0.055, 0.505, 1.148], [-0.045, 0.046, 0.167], [1.029, 0.472, -0.628], [-1.25, -0.348, -0.523], [-2.535, -0.121, 1.013], [2.222, 0.502, 0.0], [-0.354, -1.318, 0.112], [2.556, -0.677, 0.517], [3.136, 0.86, -0.879], [-2.528, -0.118, 0.004]]}

Bonds of each atom but hydrogen, with their lengths:
F2: C9 1.337
C5: H4 1.083, O6 1.402, C7 1.443, O10 1.400
O6: C5 1.402, C9 1.349
C7: H3 1.081, C5 1.443, O10 1.465, N13 1.401
C9: F2 1.337, O6 1.349, F11 1.330, F12 1.318
O10: C5 1.400, C7 1.465
F11: C9 1.330
F12: C9 1.318
N13: H1 1.009, C7 1.401, H8 1.009

SMILES: N[C@@H]1O[C@H]1OC(F)(F)F

Atoms in the order of the SMILES: N13, C7, O10, C5, O6, C9, F11, F12, F2